Isomers, calculated (isolated molecules, 298.15 K)

**C12H21NO2S2 (±0.7 kcal/mol)**

isomer                                                   ΔH relative to the lowest isomer listed (kcal/mol)
NC[C@@H]1CC[C@H](OC(=O)[C@H]2CCCCS2)SC1                  0.0
CS(=O)(=O)[C@@]12CCCC[C@@H]1[C@H]1SCCC[C@@H]1N2          7.3
CCN(CC=O)[C@@H]1CS[C@@H](S)C[C@H](C(C)=O)C1              32.5
C=C[C@@H]1CN[C@H]2CC[C@@H](SC)[C@@H](S(C)(=O)=O)[C@H]12  33.2
CCO[C@@]1(OC[C@@H]2CNCS2)CCS[C@@H]2C[C@@H]21             47.3

**C7H12ClNO4S3 (±0.3 kcal/mol)**

isomer                                         ΔH relative to the lowest isomer listed (kcal/mol)
NS(=O)(=O)[C@@]1(Cl)C[C@H](O[C@@H]2CCOC2)SS1   0.0
NS(=O)(=O)[C@@]1(Cl)C[C@@H](O[C@@H]2CCOC2)SS1  0.2
NS(=O)(=O)[C@@]1(Cl)C[C@H](O[C@H]2CCOC2)SS1    1.3
NS(=O)(=O)[C@@]1(Cl)C[C@@H](O[C@H]2CCOC2)SS1   1.8

**C13H24N2O3S (±0.3 kcal/mol)**

isomer                                                 ΔH relative to the lowest isomer listed (kcal/mol)
C=C[C@@]12CC[C@@H](CCO)C[C@H]1CC[C@H](S(N)(=O)=O)N2    0.0
C=C[C@@]12CC[C@@H](CCO)C[C@@H]1CC[C@@H](S(N)(=O)=O)N2  2.6
C=C[C@@]12CC[C@@H](CCO)C[C@H]1CC[C@@H](S(N)(=O)=O)N2   5.0
C=C[C@@]12CC[C@@H](CCO)C[C@@H]1CC[C@H](S(N)(=O)=O)N2   5.4

**C8H14 (±0.18 kcal/mol)**

isomer           ΔH relative to the lowest isomer listed (kcal/mol)
CC(C)/C=C/C1CC1  0.0
CC(C)/C=C\C1CC1  1.6